**Isomers of C8H16O (calculated, isolated molecules, 298.15 K, ±1.7 kJ/mol)**

isomer,enthalpy above the lowest of these (kJ/mol)
C=C(C)[C@H](O)CC(C)C,0.0
CC[C@H](O)CC1CCC1,33.9
COC/C=C(\C)C(C)C,59.0